Reaction enthalpies from bond strengths (computed, gas phase, 298.15 K, bond dissociation enthalpies in kJ/mol, machine-learned potential, ±1.9 kJ/mol):

O=C(S)C[SiH3] + bromine, BrBr → [SiH3]CBr + O=C(S)Br
Broken: C-C in O=C(S)C[SiH3] 333, Br-Br in bromine, BrBr 192
Formed: C-Br in [SiH3]CBr 282, C-Br in O=C(S)Br 260
ΔH = 525 - 542 = -17 kJ/mol

C#CCC(=O)SCCC + hydrogen, [H][H] → C#CCC=O + CCCS
Broken: C-S in C#CCC(=O)SCCC 317, H-H in hydrogen, [H][H] 435
Formed: C-H in C#CCC=O 378, S-H in CCCS 364
ΔH = 752 - 742 = 10 kJ/mol